Computed positions (Å), molecules relaxed and distorted. Atoms in the order of the SMILES, hydrogens last

# Cc1ccc(COC(=N)CC(C)C)cc1

17.0 kcal/mol higher:
Positions:
C1 1.229 -4.256 -1.008
C2 0.231 -3.227 -0.677
C3 -0.427 -2.615 -1.708
C4 -1.354 -1.535 -1.455
C5 -1.552 -1.151 -0.132
C6 -2.502 -0.020 0.166
O7 -1.757 1.172 0.606
C8 -1.174 1.894 -0.338
N9 -1.426 1.664 -1.587
C10 -0.292 2.956 0.214
C11 0.874 2.286 1.081
C12 1.739 3.384 1.679
C13 1.649 1.271 0.240
C14 -0.894 -1.783 0.867
C15 -0.019 -2.798 0.637
H16 2.242 -3.904 -1.099
H17 1.261 -5.029 -0.145
H18 0.943 -4.808 -1.900
H19 -0.254 -2.892 -2.739
H20 -1.802 -1.039 -2.251
H21 -3.148 0.247 -0.697
H22 -3.171 -0.253 1.034
H23 -0.913 2.351 -2.138
H24 0.163 3.515 -0.471
H25 -0.871 3.594 0.883
H26 0.393 1.717 1.933
H27 2.527 2.945 2.300
H28 1.155 4.086 2.254
H29 2.252 3.917 0.887
H30 2.095 1.793 -0.617
H31 1.029 0.482 -0.121
H32 2.477 0.865 0.832
H33 -1.095 -1.514 1.939
H34 0.519 -3.300 1.452

Relaxed:
Positions:
C1 1.234 -4.305 -0.975
C2 0.239 -3.219 -0.675
C3 -0.446 -2.575 -1.703
C4 -1.338 -1.543 -1.434
C5 -1.577 -1.141 -0.123
C6 -2.512 -0.009 0.185
O7 -1.780 1.151 0.622
C8 -1.200 1.893 -0.343
N9 -1.433 1.675 -1.574
C10 -0.284 2.915 0.264
C11 0.845 2.280 1.083
C12 1.738 3.372 1.657
C13 1.651 1.298 0.242
C14 -0.903 -1.790 0.910
C15 -0.004 -2.813 0.638
H16 2.234 -3.889 -1.102
H17 1.279 -5.033 -0.167
H18 0.976 -4.828 -1.894
H19 -0.273 -2.879 -2.728
H20 -1.840 -1.030 -2.242
H21 -3.118 0.248 -0.681
H22 -3.152 -0.249 1.029
H23 -0.910 2.334 -2.139
H24 0.141 3.523 -0.537
H25 -0.874 3.571 0.907
H26 0.383 1.732 1.908
H27 2.524 2.945 2.280
H28 1.166 4.073 2.265
H29 2.217 3.935 0.855
H30 2.085 1.803 -0.624
H31 1.034 0.475 -0.121
H32 2.468 0.873 0.825
H33 -1.081 -1.487 1.935
H34 0.512 -3.306 1.453

# CC#CC(=O)C(=O)OC

126.2 kcal/mol higher:
Positions:
C1 3.056 -2.106 0.328
C2 2.001 -1.300 0.509
C3 0.837 -0.685 0.868
C4 -0.346 0.073 1.018
O5 -0.718 0.165 2.208
C6 -0.988 0.715 -0.280
O7 -0.661 0.688 -1.372
O8 -2.119 1.393 0.193
C9 -2.668 1.830 -0.688
H10 2.872 -3.154 0.648
H11 3.439 -2.125 -0.781
H12 3.953 -1.661 0.895
H13 -3.493 2.374 -0.583
H14 -2.182 2.514 -1.433
H15 -3.072 1.223 -1.735

Relaxed:
Positions:
C1 3.121 -2.084 0.312
C2 1.897 -1.339 0.565
C3 0.880 -0.725 0.783
C4 -0.327 0.008 1.070
O5 -0.801 0.116 2.175
C6 -0.985 0.660 -0.154
O7 -0.539 0.561 -1.267
O8 -2.079 1.327 0.186
C9 -2.746 1.960 -0.913
H10 3.009 -3.114 0.643
H11 3.363 -2.081 -0.748
H12 3.949 -1.638 0.861
H13 -3.608 2.455 -0.482
H14 -2.084 2.678 -1.389
H15 -3.050 1.216 -1.644

# C[S@@](=O)[C@@H]1C[C@H]1/C=C\C=O

Relaxed:
Positions:
C1 -1.940 1.387 2.480
S2 -0.412 0.506 2.146
O3 -0.705 -0.935 2.339
C4 -0.426 0.774 0.374
C5 -1.314 -0.084 -0.462
C6 0.177 -0.336 -0.450
C7 0.969 0.038 -1.630
C8 2.060 -0.583 -2.109
C9 2.673 -1.775 -1.513
O10 3.657 -2.305 -1.981
H11 -1.820 2.432 2.198
H12 -2.739 0.915 1.914
H13 -2.129 1.306 3.548
H14 -0.227 1.797 0.083
H15 -1.746 0.359 -1.347
H16 -1.913 -0.817 0.056
H17 0.469 -1.205 0.120
H18 0.612 0.914 -2.163
H19 2.552 -0.205 -2.996
H20 2.201 -2.184 -0.606

11.6 kcal/mol higher:
Positions:
C1 -1.940 1.387 2.480
S2 -0.436 0.391 2.161
O3 -0.705 -0.935 2.339
C4 -0.426 0.774 0.374
C5 -1.314 -0.084 -0.462
C6 0.177 -0.336 -0.450
C7 0.969 0.038 -1.630
C8 2.060 -0.583 -2.109
C9 2.673 -1.775 -1.513
O10 3.657 -2.305 -1.981
H11 -1.820 2.432 2.198
H12 -2.739 0.915 1.914
H13 -2.129 1.306 3.548
H14 -0.227 1.797 0.083
H15 -1.746 0.359 -1.347
H16 -1.913 -0.817 0.056
H17 0.469 -1.205 0.120
H18 0.612 0.914 -2.163
H19 2.552 -0.205 -2.996
H20 2.201 -2.184 -0.606

# O=NOCc1ccco1

Relaxed:
Positions:
O1 0.797 1.998 3.148
N2 0.494 1.988 2.017
O3 1.417 1.229 1.252
C4 0.967 1.191 -0.116
C5 0.135 0.004 -0.398
C6 -1.205 -0.178 -0.513
C7 -1.402 -1.573 -0.761
C8 -0.165 -2.125 -0.777
O9 0.786 -1.182 -0.560
H10 0.399 2.096 -0.322
H11 1.874 1.186 -0.714
H12 -1.956 0.587 -0.424
H13 -2.333 -2.090 -0.909
H14 0.193 -3.127 -0.925

146.6 kcal/mol higher:
Positions:
O1 0.781 2.093 3.348
N2 0.491 1.937 1.998
O3 1.515 1.319 1.233
C4 1.077 1.239 -0.037
C5 0.086 -0.218 -0.597
C6 -1.291 -0.174 -0.545
C7 -1.503 -1.644 -0.755
C8 -0.268 -2.095 -0.704
O9 1.005 -1.181 -0.415
H10 0.326 2.118 -0.214
H11 1.781 1.383 -0.735
H12 -1.972 0.545 -0.423
H13 -2.350 -2.117 -0.879
H14 0.298 -3.146 -0.782